Calculated conformers (isolated molecules, atoms numbered as in the SMILES, hydrogens last, from a machine-learned potential, ±0.1 kcal/mol)

**COc1cccc2ccc(C(N)=O)cc12**

conformer: shape | energy above the lowest (kcal/mol)
1: C1-O2-C3-C4 1°; C9-C10-C11-N12 162°; C10-C11-N12-H24 -172° | 0.00
2: C1-O2-C3-C4 0°; C9-C10-C11-N12 -19°; C10-C11-N12-H24 -171° | 0.78
3: C1-O2-C3-C4 94°; C9-C10-C11-N12 19°; C10-C11-N12-H24 171° | 3.99

**CCC(=O)c1n[nH]c(C(=O)[C@@H]2COCC[C@@H]2COc2nnon2)n1**

1: C1-C2-C3-O4 0°; C2-C3-C5-N6 2°; N7-C8-C9-O10 7°; C8-C9-C11-C12 -172°; C15-C16-C17-O18 72°; C9 on C11 equatorial; C17 on C16 axial | 0.00
2: C1-C2-C3-O4 -2°; C2-C3-C5-N6 -4°; N7-C8-C9-O10 -5°; C8-C9-C11-C12 -68°; C15-C16-C17-O18 65°; C9 on C11 axial; C17 on C16 equatorial | 0.14
3: C1-C2-C3-O4 -98°; C2-C3-C5-N6 6°; N7-C8-C9-O10 -5°; C8-C9-C11-C12 -71°; C15-C16-C17-O18 68°; C9 on C11 axial; C17 on C16 equatorial | 1.04
4: C1-C2-C3-O4 4°; C2-C3-C5-N6 5°; N7-C8-C9-O10 3°; C8-C9-C11-C12 43°; C15-C16-C17-O18 58°; C9 on C11 equatorial; C17 on C16 axial | 2.43
5: C1-C2-C3-O4 -98°; C2-C3-C5-N6 6°; N7-C8-C9-O10 2°; C8-C9-C11-C12 -167°; C15-C16-C17-O18 62°; C9 on C11 equatorial; C17 on C16 axial | 2.83

**C1CC(O[C@@H]2CS[C@@H]3CCCS[C@@H]3C2)C1**

1: C2-C3-O4-C5 -166°; C3-O4-C5-C6 -73° | 0.00
2: C2-C3-O4-C5 -77°; C3-O4-C5-C6 -83° | 0.09
3: C2-C3-O4-C5 -93°; C3-O4-C5-C6 -168° | 0.19
4: C2-C3-O4-C5 47°; C3-O4-C5-C6 -103° | 1.59
5: C2-C3-O4-C5 -81°; C3-O4-C5-C6 72° | 2.34